Conformers, calculated (isolated molecules, atoms numbered as in the SMILES, hydrogens last, ±0.4 kJ/mol):

CO[C@@H]1C[C@](S)(Oc2ccc(N(C)C)nc2)[C@@H](C(F)(F)NO)O1

conformer: shape | ΔE (kJ/mol)
- 1: C1-O2-C3-C4 -177°; C4-C5-S6-H30 165°; C4-C5-O7-C8 50°; C5-O7-C8-C9 85°; C10-C11-N12-C13 13° | 0.00
- 2: C1-O2-C3-C4 -178°; C4-C5-S6-H30 174°; C4-C5-O7-C8 63°; C5-O7-C8-C9 -7°; C10-C11-N12-C13 -162° | 16.41
- 3: C1-O2-C3-C4 -176°; C4-C5-S6-H30 -24°; C4-C5-O7-C8 52°; C5-O7-C8-C9 -163°; C10-C11-N12-C13 17° | 18.97
- 4: C1-O2-C3-C4 68°; C4-C5-S6-H30 164°; C4-C5-O7-C8 51°; C5-O7-C8-C9 18°; C10-C11-N12-C13 161° | 21.60
- 5: C1-O2-C3-C4 -76°; C4-C5-S6-H30 -56°; C4-C5-O7-C8 72°; C5-O7-C8-C9 99°; C10-C11-N12-C13 -16° | 21.75

CO[C@@H]1C[C@](S)(Oc2ccc(N(C)C)nc2)[C@H](C(F)(F)NO)O1

- 1: C1-O2-C3-C4 -176°; C4-C5-S6-H30 170°; C4-C5-O7-C8 44°; C5-O7-C8-C9 89°; C10-C11-N12-C13 164°; hydrogen bond N21-H···O2 2.10 Å | 0.00
- 2: C1-O2-C3-C4 -176°; C4-C5-S6-H30 176°; C4-C5-O7-C8 34°; C5-O7-C8-C9 -140°; C10-C11-N12-C13 164°; hydrogen bond N21-H···O2 2.07 Å | 4.34
- 3: C1-O2-C3-C4 -178°; C4-C5-S6-H30 166°; C4-C5-O7-C8 150°; C5-O7-C8-C9 64°; C10-C11-N12-C13 -15° | 11.31
- 4: C1-O2-C3-C4 -177°; C4-C5-S6-H30 60°; C4-C5-O7-C8 30°; C5-O7-C8-C9 59°; C10-C11-N12-C13 163°; hydrogen bond O22-H···O2 1.86 Å | 12.08
- 5: C1-O2-C3-C4 -178°; C4-C5-S6-H30 -62°; C4-C5-O7-C8 177°; C5-O7-C8-C9 4°; C10-C11-N12-C13 -16° | 14.36